Proton affinities of CC(=O)C1CC(CCO)CO1, calculated (isolated molecules, 298.15 K, machine-learned potential, ±2 kJ/mol):

ion formed: atom | proton affinity (kJ/mol)
CC(=O)C1CC(CC[OH2+])CO1: O | 904
CC(=[OH+])C1CC(CCO)CO1: O | 902
CC(=O)C1CC(CCO)C[OH+]1: O | 882